## Isomers, computed (isolated molecules, 298.15 K, ±1 kJ/mol)

### C12H17O2P

{"isomer": "C=C[C@@H](OC/C=C\\c1ccco1)P(C)C", "enthalpy_above_the_lowest_of_these_kj_per_mol": 3.9}
{"isomer": "C=C[C@@H](OC/C=C/c1ccco1)P(C)C", "enthalpy_above_the_lowest_of_these_kj_per_mol": 0.0}

### C6H8F3N

{"isomer": "CC[C@@H](C#N)CC(F)(F)F", "enthalpy_above_the_lowest_of_these_kj_per_mol": 0.0}
{"isomer": "C=CN[C@@H](C=C)C(F)(F)F", "enthalpy_above_the_lowest_of_these_kj_per_mol": 123.9}
{"isomer": "NCCC#CCC(F)(F)F", "enthalpy_above_the_lowest_of_these_kj_per_mol": 152.2}
{"isomer": "N/C(=C\\C(F)(F)F)C1CC1", "enthalpy_above_the_lowest_of_these_kj_per_mol": 104.6}

### C12H14O

{"isomer": "C/C(=C\\[C@@H]1CO1)c1ccc(C)cc1", "enthalpy_above_the_lowest_of_these_kj_per_mol": 2.1}
{"isomer": "C/C(=C/[C@@H]1CO1)c1ccc(C)cc1", "enthalpy_above_the_lowest_of_these_kj_per_mol": 0.0}